**Conformers, calculated (gas phase, atoms numbered as in the SMILES, hydrogens last, ±0.1 kcal/mol)**

CCc1n[nH]c(NCc2nc[nH]n2)c1CN

| conformer | shape | ΔE (kcal/mol) |
| --- | --- | --- |
| 1 | C1-C2-C3-N4 -106°; N5-C6-N7-C8 -36°; C6-N7-C8-C9 88°; N7-C8-C9-N10 -70°; C6-C14-C15-N16 -42°; hydrogen bond N5-H···N10 2.05 Å; hydrogen bond N7-H···N16 2.23 Å | 0.00 |
| 2 | C1-C2-C3-N4 103°; N5-C6-N7-C8 -48°; C6-N7-C8-C9 92°; N7-C8-C9-N10 -63°; C6-C14-C15-N16 38°; hydrogen bond N5-H···N10 2.06 Å; hydrogen bond N7-H···N16 2.24 Å | 0.40 |
| 3 | C1-C2-C3-N4 104°; N5-C6-N7-C8 9°; C6-N7-C8-C9 61°; N7-C8-C9-N10 -92°; C6-C14-C15-N16 48°; hydrogen bond N5-H···N10 2.17 Å | 0.92 |
| 4 | C1-C2-C3-N4 111°; N5-C6-N7-C8 49°; C6-N7-C8-C9 47°; N7-C8-C9-N10 50°; C6-C14-C15-N16 27°; hydrogen bond N7-H···N16 2.12 Å | 1.11 |
| 5 | C1-C2-C3-N4 109°; N5-C6-N7-C8 42°; C6-N7-C8-C9 50°; N7-C8-C9-N10 -138°; C6-C14-C15-N16 30°; hydrogen bond N7-H···N16 2.13 Å | 2.17 |

CCc1n[nH]cc1CC[C@@H]1CO[C@@H](F)[C@@H]2[C@@H](C(F)F)[C@H]12

| conformer | shape | ΔE (kcal/mol) |
| --- | --- | --- |
| 1 | C1-C2-C3-N4 103°; C6-C7-C8-C9 54°; C7-C8-C9-C10 57°; C8-C9-C10-C11 179°; C15-C16-C17-F18 158° | 0.00 |
| 2 | C1-C2-C3-N4 -17°; C6-C7-C8-C9 104°; C7-C8-C9-C10 -73°; C8-C9-C10-C11 -164°; C15-C16-C17-F18 39° | 0.26 |
| 3 | C1-C2-C3-N4 94°; C6-C7-C8-C9 97°; C7-C8-C9-C10 -177°; C8-C9-C10-C11 -176°; C15-C16-C17-F18 156° | 0.76 |
| 4 | C1-C2-C3-N4 15°; C6-C7-C8-C9 106°; C7-C8-C9-C10 -173°; C8-C9-C10-C11 -177°; C15-C16-C17-F18 154° | 0.91 |
| 5 | C1-C2-C3-N4 97°; C6-C7-C8-C9 100°; C7-C8-C9-C10 -63°; C8-C9-C10-C11 -71°; C15-C16-C17-F18 36° | 1.69 |

CCc1n[nH]cc1CC[C@@H]1CO[C@@H](F)[C@@H]2[C@H](C(F)F)[C@H]12

| conformer | shape | ΔE (kcal/mol) |
| --- | --- | --- |
| 1 | C1-C2-C3-N4 -107°; C6-C7-C8-C9 75°; C7-C8-C9-C10 179°; C8-C9-C10-C11 -178°; C15-C16-C17-F18 -164° | 0.00 |
| 2 | C1-C2-C3-N4 94°; C6-C7-C8-C9 90°; C7-C8-C9-C10 179°; C8-C9-C10-C11 -180°; C15-C16-C17-F18 -164° | 0.03 |
| 3 | C1-C2-C3-N4 -4°; C6-C7-C8-C9 91°; C7-C8-C9-C10 180°; C8-C9-C10-C11 180°; C15-C16-C17-F18 -164° | 0.32 |
| 4 | C1-C2-C3-N4 97°; C6-C7-C8-C9 104°; C7-C8-C9-C10 -64°; C8-C9-C10-C11 -75°; C15-C16-C17-F18 -164° | 1.21 |
| 5 | C1-C2-C3-N4 122°; C6-C7-C8-C9 127°; C7-C8-C9-C10 -179°; C8-C9-C10-C11 -69°; C15-C16-C17-F18 -165° | 1.92 |

CCc1nc(C#CNC(=O)N2CCCN[C@@H]2CN)co1

| conformer | shape | ΔE (kcal/mol) |
| --- | --- | --- |
| 1 | C1-C2-C3-N4 113°; C7-N8-C9-O10 139°; N8-C9-N11-C12 -28°; N15-C16-C17-N18 61°; C16-C17-N18-H37 -47° | 0.00 |
| 2 | C1-C2-C3-N4 107°; C7-N8-C9-O10 138°; N8-C9-N11-C12 -27°; N15-C16-C17-N18 61°; C16-C17-N18-H37 68° | 0.22 |
| 3 | C1-C2-C3-N4 108°; C7-N8-C9-O10 140°; N8-C9-N11-C12 -29°; N15-C16-C17-N18 -165°; C16-C17-N18-H37 -50° | 0.34 |
| 4 | C1-C2-C3-N4 -109°; C7-N8-C9-O10 -137°; N8-C9-N11-C12 30°; N15-C16-C17-N18 180°; C16-C17-N18-H37 -53° | 0.92 |
| 5 | C1-C2-C3-N4 117°; C7-N8-C9-O10 4°; N8-C9-N11-C12 -174°; N15-C16-C17-N18 -171°; C16-C17-N18-H37 -47°; hydrogen bond N8-H···N18 1.88 Å | 2.28 |

CCc1nc(C#CS(N)(=O)=O)cc(C)c1C

| conformer | shape | ΔE (kcal/mol) |
| --- | --- | --- |
| 1 | C1-C2-C3-N4 -97°; C7-S8-N9-H22 67° | 0.00 |
| 2 | C1-C2-C3-N4 89°; C7-S8-N9-H22 66° | 0.10 |
| 3 | C1-C2-C3-N4 -89°; C7-S8-N9-H22 67° | 0.15 |
| 4 | C1-C2-C3-N4 2°; C7-S8-N9-H22 66° | 0.23 |
| 5 | C1-C2-C3-N4 87°; C7-S8-N9-H22 114° | 1.02 |

CCc1nc(C(=O)O[C@@H]2CCC[C@@H]2N)co1

| conformer | shape | ΔE (kcal/mol) |
| --- | --- | --- |
| 1 | C1-C2-C3-N4 5°; N4-C5-C6-O7 -178°; C5-C6-O8-C9 -179°; C6-O8-C9-C10 -83°; C12-C13-N14-H30 -57° | 0.00 |
| 2 | C1-C2-C3-N4 112°; N4-C5-C6-O7 -179°; C5-C6-O8-C9 -178°; C6-O8-C9-C10 -84°; C12-C13-N14-H30 -57° | 0.22 |
| 3 | C1-C2-C3-N4 -115°; N4-C5-C6-O7 -178°; C5-C6-O8-C9 -179°; C6-O8-C9-C10 -151°; C12-C13-N14-H30 -172° | 0.31 |
| 4 | C1-C2-C3-N4 3°; N4-C5-C6-O7 -179°; C5-C6-O8-C9 -175°; C6-O8-C9-C10 -158°; C12-C13-N14-H30 63° | 0.59 |
| 5 | C1-C2-C3-N4 109°; N4-C5-C6-O7 180°; C5-C6-O8-C9 -174°; C6-O8-C9-C10 -158°; C12-C13-N14-H30 63° | 0.87 |